Bond lengths and angles, calculated (gas phase, atoms numbered as in the SMILES, hydrogens last)

CC(C)c1ccc2ncccc2n1:

bond,length (Å)
C1-C2,1.527
C2-C3,1.527
C2-C4,1.510
C4:C5,1.420
C5:C6,1.367
C6:C7,1.412
C7:N8,1.362
N8:C9,1.314
C9:C10,1.414
C10:C11,1.368
C11:C12,1.413
C12:N13,1.361
N13:C4,1.316
C12:C7,1.414

angle,value (degrees)
C1-C2-C3,110.7
C1-C2-C4,110.4
C3-C2-C4,110.4
C2-C4-C5,120.4
C2-C4-N13,117.0
C5-C4-N13,122.6
C4-C5-C6,119.9
C5-C6-C7,118.7
C6-C7-N8,119.2
C6-C7-C12,117.5
N8-C7-C12,123.2
C7-N8-C9,117.0
N8-C9-C10,124.2
C9-C10-C11,119.1

CC(C)c1ccc2nccnc2c1:

bond,length (Å)
C1-C2,1.528
C2-C3,1.528
C2-C4,1.510
C4:C5,1.422
C5:C6,1.369
C6:C7,1.415
C7:N8,1.361
N8:C9,1.312
C9:C10,1.416
C10:N11,1.311
N11:C12,1.362
C12:C13,1.414
C13:C4,1.372
C12:C7,1.415

angle,value (degrees)
C1-C2-C3,110.7
C1-C2-C4,111.3
C3-C2-C4,111.3
C2-C4-C5,120.1
C2-C4-C13,121.0
C5-C4-C13,118.9
C4-C5-C6,121.5
C5-C6-C7,120.0
C6-C7-N8,119.4
C6-C7-C12,119.1
N8-C7-C12,121.5
C7-N8-C9,115.8
N8-C9-C10,122.7
C9-C10-N11,122.8

CC(C)c1ccc2ncoc2c1:

bond,length (Å)
C1-C2,1.528
C2-C3,1.528
C2-C4,1.512
C4:C5,1.410
C5:C6,1.386
C6:C7,1.392
C7:N8,1.399
N8:C9,1.285
C9:O10,1.364
O10:C11,1.369
C11:C12,1.384
C12:C4,1.392
C11:C7,1.387

angle,value (degrees)
C1-C2-C3,110.8
C1-C2-C4,111.4
C3-C2-C4,111.4
C2-C4-C5,120.1
C2-C4-C12,119.9
C5-C4-C12,119.9
C4-C5-C6,122.6
C5-C6-C7,117.2
C6-C7-N8,131.5
C6-C7-C11,119.7
N8-C7-C11,108.7
C7-N8-C9,103.4
N8-C9-O10,116.7
C9-O10-C11,103.3

CC(C)c1ccc2noc(NC(=O)c3ncccn3)c2c1:

bond,length (Å)
C1-C2,1.528
C2-C3,1.528
C2-C4,1.510
C4:C5,1.443
C5:C6,1.359
C6:C7,1.426
C7:N8,1.320
N8:O9,1.400
O9:C10,1.338
C10-N11,1.376
N11-C12,1.366
C12=O13,1.208
C12-C14,1.516
C14:N15,1.328
N15:C16,1.333
C16:C17,1.388
C17:C18,1.386
C18:N19,1.333
C10:C20,1.376
C20:C21,1.428
C21:C4,1.364
C20:C7,1.432
N19:C14,1.335

angle,value (degrees)
C1-C2-C3,110.7
C1-C2-C4,111.6
C3-C2-C4,111.4
C2-C4-C5,119.1
C2-C4-C21,120.7
C5-C4-C21,120.3
C4-C5-C6,122.9
C5-C6-C7,117.5
C6-C7-N8,126.2
C6-C7-C20,120.4
N8-C7-C20,113.5
C7-N8-O9,103.9
N8-O9-C10,110.3
O9-C10-N11,112.0

CC(C)c1cccc(C(=O)Cc2ccc(S)cc2[N+](=O)[O-])n1:

bond,length (Å)
C1-C2,1.526
C2-C3,1.528
C2-C4,1.508
C4:C5,1.396
C5:C6,1.388
C6:C7,1.387
C7:C8,1.391
C8-C9,1.501
C9=O10,1.213
C9-C11,1.513
C11-C12,1.509
C12:C13,1.398
C13:C14,1.386
C14:C15,1.396
C15-S16,1.760
C15:C17,1.388
C17:C18,1.388
C18-N19,1.466
N19=O20,1.223
N19-O21,1.224
C8:N22,1.337
N22:C4,1.337
C18:C12,1.392

angle,value (degrees)
C1-C2-C3,111.1
C1-C2-C4,111.1
C3-C2-C4,110.1
C2-C4-C5,121.3
C2-C4-N22,117.1
C5-C4-N22,121.6
C4-C5-C6,119.7
C5-C6-C7,118.7
C6-C7-C8,117.8
C7-C8-C9,119.4
C7-C8-N22,123.9
C9-C8-N22,116.8
C8-C9-O10,120.7
C8-C9-C11,117.2

CC(C)c1cccc(C(N)=O)c1P(C)C:

bond,length (Å)
C1-C2,1.527
C2-C3,1.529
C2-C4,1.517
C4:C5,1.398
C5:C6,1.383
C6:C7,1.388
C7:C8,1.393
C8-C9,1.500
C9-N10,1.359
C9=O11,1.218
C8:C12,1.411
C12-P13,1.851
P13-C14,1.837
P13-C15,1.837
C12:C4,1.412

angle,value (degrees)
C1-C2-C3,111.2
C1-C2-C4,111.7
C3-C2-C4,110.5
C2-C4-C5,117.3
C2-C4-C12,122.9
C5-C4-C12,119.8
C4-C5-C6,121.7
C5-C6-C7,119.1
C6-C7-C8,120.3
C7-C8-C9,115.3
C7-C8-C12,121.4
C9-C8-C12,123.1
C8-C9-N10,115.0
C8-C9-O11,122.8